Bond dissociation enthalpies, calculated (gas phase, 298.15 K, some bonds left out, machine-learned potential, ±0.5 kcal/mol):

O=Cc1ccc(N=C(F)c2ccc[nH]2)cc1

bond: radicals formed | bond dissociation enthalpy (kcal/mol)
C-H: O=[C]c1ccc(N=C(F)c2ccc[nH]2)cc1 + hydrogen atom, [H] | 90.8
N-H: O=Cc1ccc(N=C(F)C2=CC=C[N]2)cc1 + hydrogen atom, [H] | 97.6
C-C: formyl radical, [CH]=O + FC(=Nc1cc[c]cc1)c1ccc[nH]1 | 100.1
C-N: O=Cc1cc[c]cc1 + [N]=C(F)c1ccc[nH]1 | 102.7
C-H: O=Cc1c[c]c(N=C(F)c2ccc[nH]2)cc1 + hydrogen atom, [H] | 113.3
C-H: O=Cc1[c]cc(N=C(F)c2ccc[nH]2)cc1 + hydrogen atom, [H] | 114.7
C-F: O=Cc1ccc(N=[C]c2ccc[nH]2)cc1 + fluorine atom, [F] | 118.0
C-H: O=Cc1ccc(N=C(F)c2c[c]c[nH]2)cc1 + hydrogen atom, [H] | 120.0
C-H: O=Cc1ccc(N=C(F)c2cc[c][nH]2)cc1 + hydrogen atom, [H] | 120.0
C-H: O=Cc1ccc(N=C(F)c2[c]cc[nH]2)cc1 + hydrogen atom, [H] | 120.4
C-C: O=Cc1ccc(N=[C]F)cc1 + [c]1ccc[nH]1 | 123.7

OCC1CCN(Cl)CC1

Cl-N: OCC1CC[N]CC1 + chlorine atom, [Cl] | 58.2
C-C: [CH2]O + ClN1CC[CH]CC1 | 85.0
C-O: hydroxyl radical, [OH] + [CH2]C1CCN(Cl)CC1 | 93.0
C-H: O[CH]C1CCN(Cl)CC1 + hydrogen atom, [H] | 93.9
C-H: OC[C]1CCN(Cl)CC1 + hydrogen atom, [H] | 97.6
C-H: OCC1[CH]CN(Cl)CC1 + hydrogen atom, [H] | 99.9
O-H: [O]CC1CCN(Cl)CC1 + hydrogen atom, [H] | 103.5

COCOC(=O)C(N)OC(C)=O

C-O: COCOC(=O)[CH]N + CC([O])=O | 72.4
C-O: methyl radical, [CH3] + CC(=O)OC(N)C(=O)OC[O] | 82.8
C-N: COCOC(=O)[CH]OC(C)=O + amino radical, [NH2] | 84.5
C-H: COCOC(=O)[C](N)OC(C)=O + hydrogen atom, [H] | 85.2
C-C: COCO[C]=O + CC(=O)O[CH]N | 86.6
C-O: methoxy radical, C[O] + [CH2]OC(=O)C(N)OC(C)=O | 89.7
C-O: [CH2]OC + CC(=O)OC(N)C([O])=O | 90.9
C-C: COCOC(=O)C(N)O[C]=O + methyl radical, [CH3] | 93.9
C-O: COC[O] + CC(=O)OC(N)[C]=O | 97.7
C-H: [CH2]OCOC(=O)C(N)OC(C)=O + hydrogen atom, [H] | 98.0
C-H: [CH2]C(=O)OC(N)C(=O)OCOC + hydrogen atom, [H] | 98.6
C-H: CO[CH]OC(=O)C(N)OC(C)=O + hydrogen atom, [H] | 98.8
C-O: COCOC(=O)C(N)[O] + acetyl radical, C[C]=O | 101.5
N-H: COCOC(=O)C([NH])OC(C)=O + hydrogen atom, [H] | 103.9

N#Cc1noc(F)c1F

C-F: N#Cc1[c]c(F)on1 + fluorine atom, [F] | 124.2
C-F: N#Cc1no[c]c1F + fluorine atom, [F] | 128.0
C-C: [C]#N + Fc1[c]noc1F | 130.8